**Calculated tautomers (isolated molecules, 298.15 K, ±0.018 eV)**

tautomer A,tautomer B,ΔH (A to B) (eV),ΔG (A to B) (eV)
NC(=O)c1nc(Cc2ccccc2)co1,N=C(O)c1nc(Cc2ccccc2)co1,0.591,0.616
NC(=O)c1nc(N)co1,N=C(O)c1nc(N)co1,0.545,0.568
NC(=O)c1nc(S)co1,N=C(O)C1=NC(=S)CO1,0.778,0.829
NC(=O)c1nc(S)co1,NC(=O)C1=NC(=S)CO1,0.251,0.281
NC(=O)c1nc([N+](=O)[O-])co1,N=C(O)c1nc([N+](=O)[O-])co1,0.567,0.583